Reaction thermochemistry (computed, gas phase, 298.15 K, ±0.6 kcal/mol):

reaction	reaction enthalpy (kcal/mol)	Gibbs energy of reaction (kcal/mol)
COC(C)(O)C(=O)O -> C=C(OC)C(=O)O + O	15.5	4.5
COC(C)(O)C(=O)O + CN -> CNC(=O)C(C)(O)OC + O	-11.3	-10.5
COC(C)(O)C(=O)O + CO -> COC(=O)C(C)(O)OC + O	-5.5	-4.3
COC(C)(O)C(=O)O -> COC(C)O + O=C=O	-7.4	-18.4
COC(C)(O)C(=O)O + C -> CC(=O)O + COC(C)O	1.7	-1.3
COC(C)(O)C(=O)O + ClCl -> COC(O)(CCl)C(=O)O + Cl	-25.6	-24.7
COC(C)(O)C(=O)O + ClCl -> CC(O)(OCCl)C(=O)O + Cl	-31.2	-30.1
CPc1ccccc1 + ClCl -> CPc1ccccc1Cl + Cl	-29.8	-29.0
CPc1ccccc1 + ClCl -> CPc1cccc(Cl)c1 + Cl	-29.3	-28.8
CPc1ccccc1 + ClCl -> ClCPc1ccccc1 + Cl	-25.7	-25.3
CPc1ccccc1 + O[N+](=O)[O-] -> CPc1cccc([N+](=O)[O-])c1 + O	-30.2	-28.8
CPc1ccccc1 + O[N+](=O)[O-] -> CPc1ccccc1[N+](=O)[O-] + O	-27.1	-25.4